**Calculated geometry (isolated molecules, Å, at the energy minimum)**

18
C8H9Cl
C -0.522 0.132 -0.865
H -2.058 2.619 2.713
H -2.129 3.818 1.422
H -1.033 0.302 -1.814
C -1.508 3.048 1.877
H 2.385 -2.536 0.285
H -0.612 3.524 2.270
H -1.437 -1.901 -0.029
H 1.647 0.440 -0.399
C 0.698 -1.548 -0.574
C -0.877 1.168 0.093
H 1.367 -0.072 -2.084
C -0.607 -1.309 -0.387
Cl 2.295 -3.230 -1.947
H 0.985 -3.586 -0.021
C 1.555 -2.737 -0.386
C -1.162 2.018 0.902
C 1.013 -0.150 -1.058
SMILES: CC#C[C@@H]1C=C(CCl)C1